# Enthalpies of isomers (calculated, gas phase, 298.15 K, ±1.4 kJ/mol)

## C12H18N2OS

{"isomer": "CN[C@H]1NCCC[C@@H](/C=C\\c2ccco2)S1", "enthalpy_above_the_lowest_of_these_kj_per_mol": 6}
{"isomer": "CN[C@H]1NCCC[C@@H](/C=C/c2ccco2)S1", "enthalpy_above_the_lowest_of_these_kj_per_mol": 4}
{"isomer": "CN[C@H]1NCCC[C@H](/C=C\\c2ccco2)S1", "enthalpy_above_the_lowest_of_these_kj_per_mol": 2}
{"isomer": "CN[C@H]1NCCC[C@H](/C=C/c2ccco2)S1", "enthalpy_above_the_lowest_of_these_kj_per_mol": 0}

## C9H11F

{"isomer": "CC#C[C@H]1CCC=C1CF", "enthalpy_above_the_lowest_of_these_kj_per_mol": 217}
{"isomer": "C=C(C)/C=C/C=C/C=C\\F", "enthalpy_above_the_lowest_of_these_kj_per_mol": 185}
{"isomer": "C[C@H](CF)c1ccccc1", "enthalpy_above_the_lowest_of_these_kj_per_mol": 9}
{"isomer": "CC(C)c1ccc(F)cc1", "enthalpy_above_the_lowest_of_these_kj_per_mol": 0}

## C15H22N6O3

{"isomer": "CO[C@]1(CC(=O)N2COc3nncnc32)C[C@@H]2CNCC[C@@H]2CN1", "enthalpy_above_the_lowest_of_these_kj_per_mol": 30}
{"isomer": "CO[C@]1(CC(=O)N2COc3nncnc32)C[C@@H]2CNCC[C@H]2CN1", "enthalpy_above_the_lowest_of_these_kj_per_mol": 21}
{"isomer": "CO[C@]1(CC(=O)N2COc3nncnc32)C[C@H]2CNCC[C@H]2CN1", "enthalpy_above_the_lowest_of_these_kj_per_mol": 19}
{"isomer": "CO[C@]1(CC(=O)N2COc3nncnc32)C[C@H]2CNCC[C@@H]2CN1", "enthalpy_above_the_lowest_of_these_kj_per_mol": 0}